Proton affinities of CC(=O)Nc1nc(-c2ccccc2)cs1, computed (gas phase, 298.15 K, ±0.03 eV)

ion formed	atom	proton affinity (eV)
CC(=O)Nc1[nH+]c(-c2ccccc2)cs1	N	9.819
CC(=[OH+])Nc1nc(-c2ccccc2)cs1	O	9.433